## Isomers (calculated, isolated molecules, 298.15 K, ±0.008 eV)

### C7H9BrO

{"isomer": "C=CC(C=C)O/C=C\\Br", "delta_h_relative_to_the_lowest_isomer_listed_ev": 0.000}
{"isomer": "C=CC(C=C)O/C=C/Br", "delta_h_relative_to_the_lowest_isomer_listed_ev": 0.048}

### C10H10N2O3S

{"isomer": "C[S@@](=O)C[C@H](C#N)c1ccc([N+](=O)[O-])cc1", "delta_h_relative_to_the_lowest_isomer_listed_ev": 0.042}
{"isomer": "C[S@@](=O)C[C@@H](C#N)c1ccc([N+](=O)[O-])cc1", "delta_h_relative_to_the_lowest_isomer_listed_ev": 0.000}

### C3H5BClNO3

{"isomer": "O=C1N[C@@H](Cl)[C@H]1B(O)O", "delta_h_relative_to_the_lowest_isomer_listed_ev": 0.033}
{"isomer": "O=C1N[C@@H](Cl)[C@@H]1B(O)O", "delta_h_relative_to_the_lowest_isomer_listed_ev": 0.000}